Computed acidities (gas phase, 298.15 K, machine-learned potential, ±1.9 kJ/mol)

**COC(=O)CC(=S)C(=O)OC**

ion formed	atom	deprotonation enthalpy (kJ/mol)
COC(=O)[CH-]C(=S)C(=O)OC	C	1354

**COC(=O)CC(=S)S**

ion formed	atom	deprotonation enthalpy (kJ/mol)
COC(=O)CC(=S)[S-]	S	1355
COC(=O)[CH-]C(=S)S	C	1362

**COC(=O)CC=S**

ion formed	atom	deprotonation enthalpy (kJ/mol)
COC(=O)[CH-]C=S	C	1366